Enthalpies of isomers (calculated, gas phase, 298.15 K, machine-learned potential, ±0.4 kcal/mol):

**C17H22BClO3**

{"isomer": "C=C[C@](O)(c1ccc(B(O)O)c(Cl)c1)[C@H]1CC[C@@H]2CCC[C@H]21", "relative_enthalpy_kcal_per_mol": 10.4}
{"isomer": "C=C[C@](O)(c1ccc(B(O)O)c(Cl)c1)[C@@H]1CC[C@H]2CCC[C@@H]21", "relative_enthalpy_kcal_per_mol": 9.6}
{"isomer": "C=C[C@](O)(c1ccc(B(O)O)c(Cl)c1)[C@H]1CC[C@H]2CCC[C@H]21", "relative_enthalpy_kcal_per_mol": 2.2}
{"isomer": "C=C[C@](O)(c1ccc(B(O)O)c(Cl)c1)[C@@H]1CC[C@H]2CCC[C@H]21", "relative_enthalpy_kcal_per_mol": 0.0}

**C10H11NO2**

{"isomer": "O=C1N[C@H](c2ccco2)[C@H]1C1CC1", "relative_enthalpy_kcal_per_mol": 49.1}
{"isomer": "C=CC[C@H]1C(=O)N[C@@H]1c1ccco1", "relative_enthalpy_kcal_per_mol": 43.1}
{"isomer": "C=CC[C@H]1NC(=O)[C@H]1c1ccco1", "relative_enthalpy_kcal_per_mol": 42.2}
{"isomer": "CO[C@H]1C(=O)N[C@@H]1c1ccccc1", "relative_enthalpy_kcal_per_mol": 28.0}
{"isomer": "COc1ccc([C@H]2CC(=O)N2)cc1", "relative_enthalpy_kcal_per_mol": 23.7}
{"isomer": "C[C@H]1C(=O)N[C@@H]1Oc1ccccc1", "relative_enthalpy_kcal_per_mol": 18.2}
{"isomer": "O=C1N[C@H](CO)[C@@H]1c1ccccc1", "relative_enthalpy_kcal_per_mol": 16.6}
{"isomer": "O=C1CC[C@H](Oc2ccccc2)N1", "relative_enthalpy_kcal_per_mol": 0.0}